Bond lengths and angles (computed, isolated molecules, atoms numbered as in the SMILES, hydrogens last)

**NNc1cc(C=O)ccc1N**

bond,length (Å)
N1-N2,1.411
N2-C3,1.403
C3:C4,1.381
C4:C5,1.401
C5-C6,1.469
C6=O7,1.212
C5:C8,1.388
C8:C9,1.391
C9:C10,1.388
C10-N11,1.396
C10:C3,1.416

angle,value (degrees)
N1-N2-C3,118.9
N2-C3-C4,123.9
N2-C3-C10,116.6
C4-C3-C10,119.5
C3-C4-C5,120.2
C4-C5-C6,120.1
C4-C5-C8,120.2
C6-C5-C8,119.6
C5-C6-O7,124.7
C5-C8-C9,119.8
C8-C9-C10,120.3
C9-C10-N11,122.4
C9-C10-C3,119.8
N11-C10-C3,117.7

**NNc1cc(CC(=O)c2nnc(Cl)c(C(N)=O)n2)nc(NN)c1**

bond,length (Å)
N1-N2,1.402
N2-C3,1.376
C3:C4,1.411
C4:C5,1.372
C5-C6,1.506
C6-C7,1.510
C7=O8,1.206
C7-C9,1.511
C9:N10,1.326
N10:N11,1.330
N11:C12,1.325
C12-Cl13,1.705
C12:C14,1.411
C14-C15,1.517
C15-N16,1.349
C15=O17,1.213
C14:N18,1.320
C5:N19,1.349
N19:C20,1.328
C20-N21,1.382
N21-N22,1.411
C20:C23,1.404
C23:C3,1.385
N18:C9,1.335

angle,value (degrees)
N1-N2-C3,121.7
N2-C3-C4,118.9
N2-C3-C23,122.6
C4-C3-C23,118.5
C3-C4-C5,118.4
C4-C5-C6,122.3
C4-C5-N19,123.9
C6-C5-N19,113.8
C5-C6-C7,109.7
C6-C7-O8,124.3
C6-C7-C9,116.1
O8-C7-C9,119.6
C7-C9-N10,116.5
C7-C9-N18,117.8

**NNc1cc(Cc2ncccn2)cc2c1OCN2**

bond,length (Å)
N1-N2,1.412
N2-C3,1.394
C3:C4,1.398
C4:C5,1.399
C5-C6,1.512
C6-C7,1.503
C7:N8,1.338
N8:C9,1.332
C9:C10,1.387
C10:C11,1.385
C11:N12,1.334
C5:C13,1.395
C13:C14,1.385
C14:C15,1.380
C15-O16,1.373
O16-C17,1.449
C17-N18,1.453
C15:C3,1.389
N12:C7,1.338
N18-C14,1.431

angle,value (degrees)
N1-N2-C3,118.8
N2-C3-C4,124.0
N2-C3-C15,119.9
C4-C3-C15,116.1
C3-C4-C5,121.8
C4-C5-C6,118.9
C4-C5-C13,120.8
C6-C5-C13,120.2
C5-C6-C7,110.2
C6-C7-N8,116.9
C6-C7-N12,117.1
N8-C7-N12,126.0
C7-N8-C9,116.4
N8-C9-C10,122.5

**NNc1cc(Cl)c(S(N)(=O)=O)c2cnccc12**

bond,length (Å)
N1-N2,1.409
N2-C3,1.387
C3:C4,1.371
C4:C5,1.404
C5-Cl6,1.735
C5:C7,1.381
C7-S8,1.791
S8-N9,1.629
S8=O10,1.424
S8=O11,1.421
C7:C12,1.440
C12:C13,1.430
C13:N14,1.315
N14:C15,1.351
C15:C16,1.367
C16:C17,1.413
C17:C3,1.430
C17:C12,1.419

angle,value (degrees)
N1-N2-C3,116.1
N2-C3-C4,121.9
N2-C3-C17,118.8
C4-C3-C17,119.2
C3-C4-C5,120.2
C4-C5-Cl6,113.8
C4-C5-C7,123.3
Cl6-C5-C7,122.9
C5-C7-S8,118.8
C5-C7-C12,117.2
S8-C7-C12,123.9
C7-S8-N9,106.7
C7-S8-O10,109.0
C7-S8-O11,107.0